## Calculated vibrations (isolated molecules, harmonic)

### CS[C@H]1C=C(c2ccco2)C1, C9H10OS

Frequencies (harmonic, cm-1): 50, 59, 86, 118, 152, 166, 258, 296, 334, 450, 463, 504, 605, 633, 689, 742, 752, 819, 850, 881, 885, 898, 931, 944, 963, 974, 988, 1018, 1026, 1092, 1105, 1107, 1181, 1194, 1203, 1250, 1254, 1278, 1334, 1357, 1429, 1468, 1486, 1487, 1514, 1585, 1693, 3050, 3059, 3072, 3114, 3136, 3149, 3214, 3258, 3269, 3293
Zero-point energy: 104.6 kcal/mol
Entropy at 298.15 K (vibrations below 60 cm^-1 counted as 60): 431.8 J/(mol K)
Rotational constants (GHz): 2.873, 0.444, 0.436

### NCc1cnc(Br)nc1, C5H6BrN3

Frequencies (harmonic, cm-1): 42, 81, 173, 221, 282, 304, 348, 410, 433, 519, 644, 652, 782, 832, 850, 955, 997, 1001, 1050, 1078, 1166, 1179, 1205, 1259, 1275, 1313, 1405, 1428, 1441, 1518, 1589, 1629, 1663, 2997, 3068, 3166, 3193, 3507, 3597
Zero-point energy: 70.4 kcal/mol
Entropy at 298.15 K (vibrations below 60 cm^-1 counted as 60): 389.0 J/(mol K)
Rotational constants (GHz): 4.780, 0.476, 0.443